**Isomers, computed (isolated molecules, 298.15 K)**

C18H27NO (±0.013 eV):

isomer: enthalpy above the lowest of these (eV)
C#C[C@@H]1CC[C@@]2(C=O)CCCC[C@@]23CCCNC[C@]13C: 0.973
C#C[C@@H]1CC[C@@]2(C=O)CCCC[C@]23CCCNC[C@]13C: 0.161
C#C[C@@H]1CC[C@]2(C=O)CCCC[C@@]23CCCNC[C@@]13C: 0.135
C#C[C@@H]1CC[C@@]2(C=O)CCCC[C@]23CCCNC[C@@]13C: 0.000

C4H9O4P (±0.008 eV):

C/C=C\COP(=O)(O)O: 0.075
C/C=C/COP(=O)(O)O: 0.000

C12H16N2O2S (±0.03 eV):

O=S(=O)(c1ccccn1)[C@@H]1CNCC[C@H]2C[C@H]21: 2.097
CSc1ccc2c(c1)CCN[C@@H](O)[C@@H]2/C=N\O: 2.086
O=C(O[C@@]12CCCC[C@H]1CCC2)c1cnns1: 0.730
O=C(Oc1cnsn1)[C@@H]1CC[C@H]2CCC[C@@H]2C1: 0.171
O=C(O[C@@H]1CC[C@H]2CCS[C@H]2N1)c1cc[nH]c1: 0.000

C10H13NO2 (±0.01 eV):

CO/C=N\Cc1ccc(OC)cc1: 0.175
CO/C=N/Cc1ccc(OC)cc1: 0.000

C9H16O2 (±0.009 eV):

CC(=O)/C=C\[C@@H](O)C(C)(C)C: 0.018
CC(=O)/C=C/[C@@H](O)C(C)(C)C: 0.000

C14H20N2 (±0.011 eV):

C=C[C@@H](CN)C[C@@H](C=C)c1ccc(N)cc1: 0.047
C=C[C@@H](CN)C[C@H](C=C)c1ccc(N)cc1: 0.000

C14H15NO (±0.011 eV):

C=C[C@@H](OC/C=C\C#N)c1ccc(C)cc1: 0.046
C=C[C@@H](OC/C=C/C#N)c1ccc(C)cc1: 0.000

C5H9NO2 (±0.008 eV):

CO/C=C\CC(N)=O: 0.014
CO/C=C/CC(N)=O: 0.000